**Calculated isomers (isolated molecules, 298.15 K, from a machine-learned potential, ±0.3 kcal/mol)**

C12H22N2OS:

| isomer | relative enthalpy (kcal/mol) |
| --- | --- |
| CC(=O)[C@@H]1CNCN[C@@H]2CCCCSC[C@H]21 | 0.0 |
| CC(=O)[C@@H]1CNCN[C@H]2CCCCSC[C@@H]21 | 0.0 |
| CC(=O)[C@@H]1CNCN[C@@H]2CCCCSC[C@@H]21 | 1.0 |
| CC(=O)[C@@H]1CNCN[C@H]2CCCCSC[C@H]21 | 2.9 |

C13H17ClS3:

| isomer | relative enthalpy (kcal/mol) |
| --- | --- |
| CS[C@@]1(Cl)c2cscc2C[C@@]2(C)CCSC[C@@H]21 | 0.0 |
| CS[C@@]1(Cl)c2cscc2C[C@]2(C)CCSC[C@H]21 | 1.8 |
| CS[C@@]1(Cl)c2cscc2C[C@@]2(C)CCSC[C@H]21 | 2.4 |
| CS[C@@]1(Cl)c2cscc2C[C@]2(C)CCSC[C@@H]21 | 3.7 |